## Reaction enthalpies from bond strengths, calculated (gas phase, 298.15 K, bond dissociation enthalpies in kcal/mol, machine-learned potential, ±0.6 kcal/mol)

Nc1ccc2ccc(Cc3ccccc3)nc2c1 + C -> Cc1ccccc1 + Cc1ccc2ccc(N)cc2n1: ΔH 3.0 kcal/mol
  broken: C-C in Nc1ccc2ccc(Cc3ccccc3)nc2c1 92.0, C-H in C 104.7
  formed: C-C in Cc1ccccc1 103.0, C-H in Cc1ccc2ccc(N)cc2n1 90.7

Nc1ccc2ccc(Cl)cc2n1 + OO -> NO + Oc1ccc2ccc(Cl)cc2n1: ΔH -23.2 kcal/mol
  broken: N-C in Nc1ccc2ccc(Cl)cc2n1 105.6, O-O in OO 50.1
  formed: N-O in NO 63.6, C-O in Oc1ccc2ccc(Cl)cc2n1 115.3

Nc1ccc2ccc(Cl)nc2c1 + ClCl -> Nc1cc(Cl)c2ccc(Cl)nc2c1 + Cl: ΔH -29.0 kcal/mol
  broken: C-H in Nc1ccc2ccc(Cl)nc2c1 113.0, Cl-Cl in ClCl 57.8
  formed: C-Cl in Nc1cc(Cl)c2ccc(Cl)nc2c1 96.8, H-Cl in Cl 103.0

Nc1ccc2ccc(F)nc2c1 + ClCl -> Nc1cc2nc(F)ccc2cc1Cl + Cl: ΔH -29.7 kcal/mol
  broken: C-H in Nc1ccc2ccc(F)nc2c1 113.6, Cl-Cl in ClCl 57.8
  formed: C-Cl in Nc1cc2nc(F)ccc2cc1Cl 98.1, H-Cl in Cl 103.0

Nc1ccc2ccc(N)nc2c1 + S -> NS + Nc1ccc2cccnc2c1: ΔH 23.1 kcal/mol
  broken: N-C in Nc1ccc2ccc(N)nc2c1 104.6, S-H in S 90.9
  formed: N-S in NS 66.6, C-H in Nc1ccc2cccnc2c1 105.8

O=C(O)c1ccc2ccc(Br)nc2c1 + ClCl -> Cl + O=C(O)c1ccc2c(Cl)cc(Br)nc2c1: ΔH -28.4 kcal/mol
  broken: H-C in O=C(O)c1ccc2ccc(Br)nc2c1 113.0, Cl-Cl in ClCl 57.8
  formed: H-Cl in Cl 103.0, C-Cl in O=C(O)c1ccc2c(Cl)cc(Br)nc2c1 96.2